Computed conformers (gas phase, atoms numbered as in the SMILES, hydrogens last, from a machine-learned potential, ±0.004 eV)

C[C@@H]1CO[C@]2(S(=O)(=O)c3cnncc3O)COC[C@@]2([N+](=O)[O-])C1

conformer: shape | relative energy (eV)
- 1: O4-C5-S6-O7 53°; C5-S6-C9-C10 80°; C13-C14-O15-H32 173°; C18-C19-N20-O21 87°; hydrogen bond O15-H···O8 1.81 Å | 0.000
- 2: O4-C5-S6-O7 -170°; C5-S6-C9-C10 81°; C13-C14-O15-H32 173°; C18-C19-N20-O21 73°; C1 on C2 axial; S6 on C5 axial; C16 on C5 equatorial; C18 on C19 equatorial; N20 on C19 axial; hydrogen bond O15-H···O7 1.80 Å | 0.072
- 3: O4-C5-S6-O7 -69°; C5-S6-C9-C10 -71°; C13-C14-O15-H32 -174°; C18-C19-N20-O21 84°; hydrogen bond O15-H···O8 1.78 Å | 0.126

C[C@@H]1CO[C@]2(S(=O)(=O)c3cnncc3O)COC[C@]2([N+](=O)[O-])C1

- 1: O4-C5-S6-O7 160°; C5-S6-C9-C10 -72°; C13-C14-O15-H32 -178°; C18-C19-N20-O21 -14°; C1 on C2 equatorial; S6 on C5 equatorial; C16 on C5 axial; C18 on C19 equatorial; N20 on C19 axial; hydrogen bond O15-H···O7 1.82 Å | 0.000
- 2: O4-C5-S6-O7 162°; C5-S6-C9-C10 104°; C13-C14-O15-H32 172°; C18-C19-N20-O21 -12°; C1 on C2 equatorial; S6 on C5 equatorial; C16 on C5 axial; C18 on C19 equatorial; N20 on C19 axial; hydrogen bond O15-H···O8 1.94 Å | 0.012
- 3: O4-C5-S6-O7 172°; C5-S6-C9-C10 76°; C13-C14-O15-H32 174°; C18-C19-N20-O21 165°; hydrogen bond O15-H···O7 1.80 Å | 0.033
- 4: O4-C5-S6-O7 60°; C5-S6-C9-C10 -94°; C13-C14-O15-H32 -175°; C18-C19-N20-O21 18°; C1 on C2 equatorial; S6 on C5 equatorial; C16 on C5 axial; C18 on C19 equatorial; N20 on C19 axial; hydrogen bond O15-H···O7 1.88 Å | 0.072
- 5: O4-C5-S6-O7 -169°; C5-S6-C9-C10 78°; C13-C14-O15-H32 173°; C18-C19-N20-O21 -153°; hydrogen bond O15-H···O7 1.79 Å | 0.094

C#CC/C(O)=C\CC(=O)O

- 1: C2-C3-C4-O5 38°; C3-C4-O5-H14 -22°; C4-C6-C7-C8 -77°; C6-C7-C8-O9 90°; C7-C8-O10-H18 176° | 0.000
- 2: C2-C3-C4-O5 87°; C3-C4-O5-H14 -175°; C4-C6-C7-C8 -89°; C6-C7-C8-O9 96°; C7-C8-O10-H18 176° | 0.032
- 3: C2-C3-C4-O5 95°; C3-C4-O5-H14 -174°; C4-C6-C7-C8 135°; C6-C7-C8-O9 9°; C7-C8-O10-H18 -179° | 0.042
- 4: C2-C3-C4-O5 -94°; C3-C4-O5-H14 177°; C4-C6-C7-C8 84°; C6-C7-C8-O9 -24°; C7-C8-O10-H18 177° | 0.051
- 5: C2-C3-C4-O5 96°; C3-C4-O5-H14 -175°; C4-C6-C7-C8 111°; C6-C7-C8-O9 -137°; C7-C8-O10-H18 179° | 0.079

CSc1ccc(-c2ccccc2)s1

- 1: C1-S2-C3-C4 -99°; C5-C6-C7-C8 -152° | 0.000
- 2: C1-S2-C3-C4 102°; C5-C6-C7-C8 28° | 0.000
- 3: C1-S2-C3-C4 95°; C5-C6-C7-C8 25° | 0.002